**Calculated effects of one substituent (gas phase, 298.15 K, from a machine-learned potential, ±0.5 kcal/mol)**

**Deprotonation enthalpy**

substituent: molecule; product; deprotonation enthalpy (kcal/mol)
- nitro: CC(CN)[N+](=O)[O-]; C[C-](CN)[N+](=O)[O-]; 352.8
- methylsulfonyl: CC(CN)S(C)(=O)=O; C[C-](CN)S(C)(=O)=O; 367.1
- methoxycarbonyl: COC(=O)C(C)CN; COC(=O)[C-](C)CN; 370.1
- cyano: CC(C#N)CN; C[C-](C#N)CN; 373.1
- carbamoyl: CC(CN)C(N)=O; C[C-](CN)C(N)=O; 375.1

**Esterification with methanol with CO**

substituent: molecule; product; reaction enthalpy (kcal/mol)
- tert-butyl: CN(C)NC(C(=O)O)C(C)(C)C; COC(=O)C(NN(C)C)C(C)(C)C + O; -5.4
- methylthio: CSC(NN(C)C)C(=O)O; COC(=O)C(NN(C)C)SC + O; -5.3
- chloro: CN(C)NC(Cl)C(=O)O; COC(=O)C(Cl)NN(C)C + O; -5.1
- H: CN(C)NCC(=O)O; COC(=O)CNN(C)C + O; -4.0
- dihydroxyboryl: CN(C)NC(B(O)O)C(=O)O; COC(=O)C(NN(C)C)B(O)O + O; -1.4